Calculated conformers (gas phase, atoms numbered as in the SMILES, hydrogens last, from a machine-learned potential, ±0.1 kcal/mol):

Cc1ccc([C@@H](C)[C@]2(S(C)(=O)=O)CSCc3nc[nH]c32)cn1

| conformer | shape | relative energy (kcal/mol) |
| --- | --- | --- |
| 1 | C4-C5-C6-C7 137°; C5-C6-C8-S9 66°; C6-C8-S9-C10 162° | 0.00 |
| 2 | C4-C5-C6-C7 -46°; C5-C6-C8-S9 65°; C6-C8-S9-C10 163° | 0.41 |
| 3 | C4-C5-C6-C7 120°; C5-C6-C8-S9 178°; C6-C8-S9-C10 -168°; hydrogen bond N19-H···O12 2.21 Å | 0.56 |
| 4 | C4-C5-C6-C7 133°; C5-C6-C8-S9 76°; C6-C8-S9-C10 168°; hydrogen bond N19-H···O12 2.25 Å | 1.25 |
| 5 | C4-C5-C6-C7 -55°; C5-C6-C8-S9 171°; C6-C8-S9-C10 -175°; hydrogen bond N19-H···O11 2.23 Å | 2.06 |

Cc1ccc([C@@H](C)CCO)[nH]1

| conformer | shape | relative energy (kcal/mol) |
| --- | --- | --- |
| 1 | C4-C5-C6-C7 -23°; C5-C6-C8-C9 49°; C6-C8-C9-O10 51°; C8-C9-O10-H25 64°; hydrogen bond N11-H···O10 2.20 Å | 0.00 |
| 2 | C4-C5-C6-C7 125°; C5-C6-C8-C9 57°; C6-C8-C9-O10 -76°; C8-C9-O10-H25 68° | 0.61 |
| 3 | C4-C5-C6-C7 125°; C5-C6-C8-C9 -42°; C6-C8-C9-O10 -55°; C8-C9-O10-H25 -62°; hydrogen bond N11-H···O10 2.15 Å | 1.73 |
| 4 | C4-C5-C6-C7 117°; C5-C6-C8-C9 58°; C6-C8-C9-O10 179°; C8-C9-O10-H25 177° | 2.54 |
| 5 | C4-C5-C6-C7 128°; C5-C6-C8-C9 63°; C6-C8-C9-O10 63°; C8-C9-O10-H25 67° | 2.73 |

Cc1ccc([C@@H](C)c2cccc3ccnnc23)cn1

| conformer | shape | relative energy (kcal/mol) |
| --- | --- | --- |
| 1 | C4-C5-C6-C7 117°; C5-C6-C8-C9 -104° | 0.00 |
| 2 | C4-C5-C6-C7 115°; C5-C6-C8-C9 -105° | 0.22 |
| 3 | C4-C5-C6-C7 -26°; C5-C6-C8-C9 114° | 0.87 |
| 4 | C4-C5-C6-C7 163°; C5-C6-C8-C9 -57° | 0.96 |
| 5 | C4-C5-C6-C7 157°; C5-C6-C8-C9 -68° | 1.06 |

Cc1ccc(C(/C=N\O)=C\c2cnncn2)c(C#N)c1

| conformer | shape | relative energy (kcal/mol) |
| --- | --- | --- |
| 1 | C4-C5-C6-C7 -60°; C5-C6-C7-N8 159°; C7-N8-O9-H27 -176°; C6-C10-C11-C12 158° | 0.00 |
| 2 | C4-C5-C6-C7 70°; C5-C6-C7-N8 16°; C7-N8-O9-H27 178°; C6-C10-C11-C12 26° | 0.00 |
| 3 | C4-C5-C6-C7 62°; C5-C6-C7-N8 26°; C7-N8-O9-H27 178°; C6-C10-C11-C12 -157° | 0.58 |

Cc1ccc(C(=C/c2cnncn2)/C=N/O)c(C#N)c1

| conformer | shape | relative energy (kcal/mol) |
| --- | --- | --- |
| 1 | C4-C5-C6-C7 124°; C6-C7-C8-C9 -172°; C5-C6-C14-N15 -7°; C14-N15-O16-H30 178° | 0.00 |
| 2 | C4-C5-C6-C7 61°; C6-C7-C8-C9 -176°; C5-C6-C14-N15 8°; C14-N15-O16-H30 178° | 0.27 |
| 3 | C4-C5-C6-C7 57°; C6-C7-C8-C9 35°; C5-C6-C14-N15 18°; C14-N15-O16-H30 178° | 1.70 |
| 4 | C4-C5-C6-C7 -68°; C6-C7-C8-C9 41°; C5-C6-C14-N15 4°; C14-N15-O16-H30 -178° | 1.96 |
| 5 | C4-C5-C6-C7 58°; C6-C7-C8-C9 -38°; C5-C6-C14-N15 135°; C14-N15-O16-H30 180° | 4.10 |

Cc1ccc([C@@H](C=O)C2CCCCC2)cc1Br

| conformer | shape | relative energy (kcal/mol) |
| --- | --- | --- |
| 1 | C4-C5-C6-C7 121°; C5-C6-C7-O8 107°; C5-C6-C9-C10 50°; C6 on C9 equatorial | 0.00 |
| 2 | C4-C5-C6-C7 109°; C5-C6-C7-O8 -117°; C5-C6-C9-C10 57°; C6 on C9 equatorial | 0.26 |
| 3 | C4-C5-C6-C7 -44°; C5-C6-C7-O8 136°; C5-C6-C9-C10 69°; C6 on C9 equatorial | 0.45 |
| 4 | C4-C5-C6-C7 137°; C5-C6-C7-O8 139°; C5-C6-C9-C10 -58°; C6 on C9 equatorial | 0.55 |